Computed bond lengths and angles (gas phase, atoms numbered as in the SMILES, hydrogens last)

N#Cc1cccnc1N

bond: length (Å)
N1#C2: 1.159
C2-C3: 1.427
C3:C4: 1.389
C4:C5: 1.386
C5:C6: 1.389
C6:N7: 1.333
N7:C8: 1.335
C8-N9: 1.360
C8:C3: 1.413
C4-H10: 1.080
C5-H11: 1.078
C6-H12: 1.082
N9-H13: 1.004
N9-H14: 1.003

angle: value (degrees)
N1-C2-C3: 176.3
C2-C3-C4: 122.0
C2-C3-C8: 119.1
C4-C3-C8: 118.9
C3-C4-C5: 119.0
C4-C5-C6: 117.8
C5-C6-N7: 124.5
C6-N7-C8: 117.9
N7-C8-N9: 117.0
N7-C8-C3: 121.9
N9-C8-C3: 121.1

N#Cc1cccnc1S

bond: length (Å)
N1#C2: 1.159
C2-C3: 1.429
C3:C4: 1.393
C4:C5: 1.384
C5:C6: 1.390
C6:N7: 1.333
N7:C8: 1.332
C8-S9: 1.751
C8:C3: 1.408
C4-H10: 1.080
C5-H11: 1.079
C6-H12: 1.082
S9-H13: 1.339

angle: value (degrees)
N1-C2-C3: 178.9
C2-C3-C4: 120.2
C2-C3-C8: 121.2
C4-C3-C8: 118.6
C3-C4-C5: 119.0
C4-C5-C6: 118.0
C5-C6-N7: 123.9
C6-N7-C8: 118.3
N7-C8-S9: 113.6
N7-C8-C3: 122.2
S9-C8-C3: 124.2

N#Cc1ncccc1Br

bond: length (Å)
N1#C2: 1.157
C2-C3: 1.441
C3:N4: 1.337
N4:C5: 1.330
C5:C6: 1.392
C6:C7: 1.385
C7:C8: 1.389
C8-Br9: 1.875
C8:C3: 1.396
C5-H10: 1.081
C6-H11: 1.080
C7-H12: 1.080

angle: value (degrees)
N1-C2-C3: 179.5
C2-C3-N4: 116.3
C2-C3-C8: 120.8
N4-C3-C8: 123.0
C3-N4-C5: 117.7
N4-C5-C6: 123.4
C5-C6-C7: 118.9
C6-C7-C8: 118.3
C7-C8-Br9: 120.2
C7-C8-C3: 118.8
Br9-C8-C3: 121.0

N#Cc1ncccc1C(=O)O

bond: length (Å)
N1#C2: 1.156
C2-C3: 1.445
C3:N4: 1.340
N4:C5: 1.330
C5:C6: 1.391
C6:C7: 1.382
C7:C8: 1.394
C8-C9: 1.492
C9=O10: 1.204
C9-O11: 1.336
C8:C3: 1.401
C5-H12: 1.082
C6-H13: 1.079
C7-H14: 1.080
O11-H15: 0.966

angle: value (degrees)
N1-C2-C3: 176.5
C2-C3-N4: 113.2
C2-C3-C8: 123.7
N4-C3-C8: 123.2
C3-N4-C5: 117.9
N4-C5-C6: 123.6
C5-C6-C7: 118.3
C6-C7-C8: 119.5
C7-C8-C9: 116.3
C7-C8-C3: 117.6
C9-C8-C3: 126.1
C8-C9-O10: 122.8
C8-C9-O11: 113.7
O10-C9-O11: 123.5